## Enthalpies of homolysis of NC(=S)CS (calculated, gas phase, 298.15 K, ±1.7 kJ/mol)

bond: radicals formed | enthalpy of homolysis (kJ/mol)
- C-N: [NH2] + S=[C]CS | 422.5
- N-H: [NH]C(=S)CS + [H] | 400.8
- S-H: NC(=S)C[S] + [H] | 363.2
- C-H: NC(=S)[CH]S + [H] | 355.0
- C-C: N[C]=S + [CH2]S | 333.2
- C-S: [CH2]C(N)=S + [SH] | 276.3